**Electron affinities of radicals (computed, gas phase, 298.15 K, from a machine-learned potential, ±1.9 kJ/mol)**

radical: anion, electron affinity (kJ/mol)
[CH2]C(=O)NN1CCCC1: [CH2-]C(=O)NN1CCCC1, 157.3
CC(=O)[N]N1CCCC1: CC(=O)[N-]N1CCCC1, 161.6
CC(C[O])C1CC1: CC(C[O-])C1CC1, 181.8
[C]#CCC=CC(C)=O: [C-]#CCC=CC(C)=O, 311.7
C#CCC=CC([CH2])=O: C#CCC=CC([CH2-])=O, 201.7
CO[CH]C(C)=O: CO[CH-]C(C)=O, 134.2
[CH2]C(=O)COC: [CH2-]C(=O)COC, 184.5
C=C[C](C=O)CF: C=C[C-](C=O)CF, 225.8
[O]N=CC1NCCS1: [O-]N=CC1NCCS1, 191.0
[O]C(=O)CC=CCF: O=C([O-])CC=CCF, 355.5
O=C(O)[CH]C=CCF: O=C(O)[CH-]C=CCF, 210.1